Conformers of CC(C)(C)[C@@H]1CS[C@@H](S(=O)(=O)[C@@H]2CCCSCO2)C[C@H]1O (computed, gas phase, atoms numbered as in the SMILES, hydrogens last, machine-learned potential, ±0.1 kcal/mol):

| conformer | shape | ΔE (kcal/mol) |
| --- | --- | --- |
| 1 | C1-C2-C5-C6 52°; S7-C8-S9-O10 65°; C8-S9-C12-C13 170°; C19-C20-O21-H47 79°; hydrogen bond O21-H···O10 1.91 Å | 0.00 |
| 2 | C1-C2-C5-C6 82°; S7-C8-S9-O10 25°; C8-S9-C12-C13 173°; C19-C20-O21-H47 -48°; C2 on C5 equatorial; S9 on C8 equatorial; O21 on C20 equatorial | 2.06 |
| 3 | C1-C2-C5-C6 173°; S7-C8-S9-O10 79°; C8-S9-C12-C13 60°; C19-C20-O21-H47 64°; hydrogen bond O21-H···O10 1.91 Å | 2.27 |
| 4 | C1-C2-C5-C6 176°; S7-C8-S9-O10 179°; C8-S9-C12-C13 172°; C19-C20-O21-H47 73°; hydrogen bond O21-H···O11 2.01 Å | 3.36 |
| 5 | C1-C2-C5-C6 172°; S7-C8-S9-O10 -168°; C8-S9-C12-C13 94°; C19-C20-O21-H47 70°; hydrogen bond O21-H···O11 1.94 Å | 3.39 |